Geometry of COC(=O)[C@]1(C)CCCC[C@]1(/C=N/C1CC1)S(C)(=O)=O, C14H23NO4S, calculated (isolated molecules, Å, at the energy minimum)

Rotational constants (GHz): 0.437, 0.256, 0.245

43
COC(=O)[C@]1(C)CCCC[C@]1(/C=N/C1CC1)S(C)(=O)=O C14H23NO4S
H -3.498 2.345 0.857
H 2.400 2.729 0.724
H 4.204 2.467 2.443
S -1.046 -0.447 1.603
O -3.147 0.819 -0.489
O -1.553 2.323 -0.941
C -1.020 -2.500 -1.822
H -2.437 -0.998 -2.458
N 2.087 0.612 0.567
H -0.836 -3.129 0.220
H -2.579 -1.472 -0.775
C 0.132 -0.952 2.825
C -3.962 1.901 -0.020
H 1.028 -0.342 2.755
C -1.022 -0.030 -1.178
O -2.045 -1.474 1.525
C -0.179 -2.840 -0.600
C 4.327 1.671 0.368
C 3.981 1.611 1.825
H 0.425 1.810 0.233
C 0.690 -1.657 -0.189
H -0.382 -0.774 3.767
H -0.779 0.563 -3.232
O -1.443 0.898 1.926
C 2.890 1.764 0.800
H 4.619 0.750 -0.111
H -0.370 -2.352 -2.688
H -4.915 1.453 0.233
H 4.045 0.650 2.311
H 1.422 -1.448 -0.970
C -0.143 0.399 -2.362
H -4.077 2.652 -0.797
H 0.586 -0.364 -2.616
C -0.080 -0.348 0.046
H 0.472 -3.690 -0.811
C 0.864 0.813 0.289
H 4.788 2.568 -0.014
H 0.352 -2.008 2.707
C -1.918 1.176 -0.857
H -1.680 -3.332 -2.067
H 0.378 1.329 -2.152
C -1.865 -1.258 -1.565
H 1.286 -1.887 0.692